**Conformers (calculated, isolated molecules, atoms numbered as in the SMILES, hydrogens last, machine-learned potential, ±0.004 eV)**

Oc1cccc(/C=N/[C@]23CCCCC[C@@H]2CCC[C@H]3C(F)(F)F)n1

conformer: shape, relative energy (eV)
- 1: H25-O1-C2-C3 179°; C5-C6-C7-N8 -1°; C7-N8-C9-C10 -18°; C18-C19-C20-F21 176°, 0.000
- 2: H25-O1-C2-C3 -180°; C5-C6-C7-N8 -2°; C7-N8-C9-C10 -52°; C18-C19-C20-F21 -165°; N8 on C9 axial; C10 on C9 equatorial; C14 on C15 equatorial; C20 on C19 axial, 0.007
- 3: H25-O1-C2-C3 180°; C5-C6-C7-N8 -1°; C7-N8-C9-C10 -12°; C18-C19-C20-F21 172°, 0.026
- 4: H25-O1-C2-C3 -180°; C5-C6-C7-N8 -3°; C7-N8-C9-C10 -134°; C18-C19-C20-F21 49°, 0.038
- 5: H25-O1-C2-C3 -180°; C5-C6-C7-N8 174°; C7-N8-C9-C10 -21°; C18-C19-C20-F21 51°, 0.107

Oc1cccc(/C=N/[C@]23CCCCC[C@@H]2CCC[C@@H]3C(F)(F)F)n1

- 1: H25-O1-C2-C3 180°; C5-C6-C7-N8 0°; C7-N8-C9-C10 -5°; C18-C19-C20-F21 164°; N8 on C9 axial; C10 on C9 equatorial; C14 on C15 equatorial; C20 on C19 equatorial, 0.000
- 2: H25-O1-C2-C3 180°; C5-C6-C7-N8 0°; C7-N8-C9-C10 -13°; C18-C19-C20-F21 43°; N8 on C9 axial; C10 on C9 equatorial; C14 on C15 equatorial; C20 on C19 equatorial, 0.007
- 3: H25-O1-C2-C3 180°; C5-C6-C7-N8 0°; C7-N8-C9-C10 -24°; C18-C19-C20-F21 45°; N8 on C9 axial; C10 on C9 equatorial; C14 on C15 equatorial; C20 on C19 equatorial, 0.064
- 4: H25-O1-C2-C3 180°; C5-C6-C7-N8 2°; C7-N8-C9-C10 97°; C18-C19-C20-F21 170°; N8 on C9 axial; C10 on C9 equatorial; C14 on C15 equatorial; C20 on C19 equatorial, 0.114

Oc1cccc(/C=N\[C@]23CCCCC[C@H]2CCC[C@H]3C(F)(F)F)n1

- 1: H25-O1-C2-C3 179°; C5-C6-C7-N8 114°; C7-N8-C9-C10 -159°; C18-C19-C20-F21 48°; N8 on C9 equatorial; C10 on C9 axial; C14 on C15 equatorial; C20 on C19 equatorial, 0.000
- 2: H25-O1-C2-C3 180°; C5-C6-C7-N8 162°; C7-N8-C9-C10 -167°; C18-C19-C20-F21 50°; N8 on C9 equatorial; C10 on C9 axial; C14 on C15 equatorial; C20 on C19 equatorial, 0.015
- 3: H25-O1-C2-C3 -179°; C5-C6-C7-N8 -159°; C7-N8-C9-C10 175°; C18-C19-C20-F21 52°; N8 on C9 equatorial; C10 on C9 axial; C14 on C15 equatorial; C20 on C19 equatorial, 0.023
- 4: H25-O1-C2-C3 178°; C5-C6-C7-N8 -90°; C7-N8-C9-C10 -167°; C18-C19-C20-F21 169°; N8 on C9 equatorial; C10 on C9 axial; C14 on C15 equatorial; C20 on C19 equatorial, 0.052
- 5: H25-O1-C2-C3 179°; C5-C6-C7-N8 135°; C7-N8-C9-C10 -11°; C18-C19-C20-F21 59°; N8 on C9 equatorial; C10 on C9 axial; C14 on C15 equatorial; C20 on C19 equatorial, 0.079

CC(C)(C)c1ccnc(C(C)(C)C)c1

- 1: C1-C2-C5-C6 180°; N8-C9-C10-C11 -180°, 0.000
- 2: C1-C2-C5-C6 -180°; N8-C9-C10-C11 -1°, 0.031
- 3: C1-C2-C5-C6 0°; N8-C9-C10-C11 -120°, 0.035

CN(c1ccccc1)[C@H]1OCNCC[C@H]1CCCC1CCC1

- 1: C1-N2-C3-C4 -173°; C1-N2-C9-O10 -32°; C14-C15-C16-C17 56°; C15-C16-C17-C18 174°; C16-C17-C18-C19 62°, 0.000
- 2: C1-N2-C3-C4 1°; C1-N2-C9-O10 -25°; C14-C15-C16-C17 -144°; C15-C16-C17-C18 180°; C16-C17-C18-C19 60°, 0.032
- 3: C1-N2-C3-C4 -102°; C1-N2-C9-O10 58°; C14-C15-C16-C17 -62°; C15-C16-C17-C18 -64°; C16-C17-C18-C19 -176°, 0.036
- 4: C1-N2-C3-C4 -10°; C1-N2-C9-O10 143°; C14-C15-C16-C17 -61°; C15-C16-C17-C18 -178°; C16-C17-C18-C19 -177°, 0.087
- 5: C1-N2-C3-C4 0°; C1-N2-C9-O10 -48°; C14-C15-C16-C17 -165°; C15-C16-C17-C18 -174°; C16-C17-C18-C19 -64°, 0.104

NS(=O)(=O)[C@H]1C[C@](Cl)(C#COC(F)(F)F)C[C@@]1(Cl)OCOC(F)F

- 1: H25-N1-S2-O3 28°; N1-S2-C5-C6 -50°; C10-O11-C12-F13 -61°; C16-C17-O19-C20 -64°; C17-O19-C20-O21 -142°, 0.000
- 2: H25-N1-S2-O3 168°; N1-S2-C5-C6 169°; C10-O11-C12-F13 -60°; C16-C17-O19-C20 -30°; C17-O19-C20-O21 -62°; hydrogen bond N1-H···O19 2.21 Å, 0.010
- 3: H25-N1-S2-O3 -26°; N1-S2-C5-C6 165°; C10-O11-C12-F13 -60°; C16-C17-O19-C20 -30°; C17-O19-C20-O21 -63°, 0.012
- 4: H25-N1-S2-O3 -26°; N1-S2-C5-C6 169°; C10-O11-C12-F13 -61°; C16-C17-O19-C20 -51°; C17-O19-C20-O21 -156°, 0.025
- 5: H25-N1-S2-O3 -116°; N1-S2-C5-C6 -94°; C10-O11-C12-F13 -60°; C16-C17-O19-C20 -160°; C17-O19-C20-O21 -72°, 0.031